Isomers, calculated (isolated molecules, 298.15 K):

C8H14O4S (±0.01 eV)

isomer,ΔH relative to the lowest isomer listed (eV)
C=CO[C@H](/C=C/S(C)(=O)=O)CCO,0.000
C=CO[C@H](/C=C\S(C)(=O)=O)CCO,0.007

C13H17NO3 (±0.012 eV)

isomer,ΔH relative to the lowest isomer listed (eV)
COc1ccc(/C(O)=C/C(=O)CN(C)C)cc1,0.000
COc1ccc(/C(O)=C\C(=O)CN(C)C)cc1,0.613

C5H5N (±0.013 eV)

isomer,ΔH relative to the lowest isomer listed (eV)
C#C/N=C/C=C,1.077
CC=C=CC#N,0.000
C#C/C=C/C=N,0.740

C9H10O3 (±0.02 eV)

isomer,ΔH relative to the lowest isomer listed (eV)
CC#C[C@H]1C(=O)OC[C@@H]1C(C)=O,1.586
Cc1cccc(OCC(=O)O)c1,0.000
C/C=C/C(=O)OCc1ccco1,1.087
O=C(O)C/C=C/Cc1ccco1,0.782
C=C/C=C(\OC(C)=O)C(=O)C=C,1.585
C#C/C=C/C(=O)OCCC(C)=O,2.161

C7H9BO2S (±0.009 eV)

isomer,ΔH relative to the lowest isomer listed (eV)
C/C(=C\c1cccs1)B(O)O,0.000
C/C(=C/c1cccs1)B(O)O,0.044

C10H19N7O5S2 (±0.015 eV)

isomer,ΔH relative to the lowest isomer listed (eV)
C[C@]1([N+](=O)[O-])[C@@H](/N=N/[C@@H]2S[C@]2(NN)[C@H](C=O)CNN)[C@H]1S(C)(=O)=O,0.394
C[C@]1([N+](=O)[O-])[C@@H](/N=N/[C@@H]2S[C@]2(NN)[C@@H](C=O)CNN)[C@H]1S(C)(=O)=O,0.391
C[C@]1([N+](=O)[O-])[C@@H](/N=N/[C@@H]2S[C@]2(NN)[C@@H](C=O)CNN)[C@@H]1S(C)(=O)=O,0.000
C[C@]1([N+](=O)[O-])[C@H](/N=N\[C@@H]2S[C@@]2(NN)[C@@H](C=O)CNN)[C@H]1S(C)(=O)=O,0.275

C8H11NO5 (±0.01 eV)

isomer,ΔH relative to the lowest isomer listed (eV)
COC[C@H]1C(=O)NC(=O)[C@H]1C(=O)OC,0.081
COC[C@H]1C(=O)NC(=O)[C@@H]1C(=O)OC,0.000

C14H23ClFNO3 (±0.013 eV)

isomer,ΔH relative to the lowest isomer listed (eV)
CC[C@H](C)[C@H](C)OC(=O)[C@@]1(C(C)=O)CN[C@@H](Cl)[C@H](F)C1,0.003
CC[C@H](C)[C@@H](C)OC(=O)[C@]1(C(C)=O)CN[C@H](Cl)[C@@H](F)C1,0.099
CC[C@H](C)[C@H](C)OC(=O)[C@]1(C(C)=O)CN[C@@H](Cl)[C@@H](F)C1,0.000
CC[C@H](C)[C@H](C)OC(=O)[C@@]1(C(C)=O)CN[C@H](Cl)[C@H](F)C1,0.061